Bonds broken and formed (calculated, isolated molecules, 298.15 K, bond dissociation enthalpies in kJ/mol, machine-learned potential, ±2 kJ/mol)

CC(=O)NC=CCC(C)C + Cl → CCl + CC(C)CC=CNC=O; broken C-C in CC(=O)NC=CCC(C)C 373, Cl-H in Cl 431; formed C-Cl in CCl 350, C-H in CC(C)CC=CNC=O 396; ΔH 804 - 746 = 58 kJ/mol

CC(=O)NC=CCNC(C)=O + F → CC(=O)F + CC(=O)NCC=CN; broken C-N in CC(=O)NC=CCNC(C)=O 360, F-H in F 570; formed C-F in CC(=O)F 509, N-H in CC(=O)NCC=CN 376; ΔH 930 - 885 = 45 kJ/mol